## Calculated dissociation curves (gas phase, molecules kept rigid in the shapes that they have in contact, zero with the same shapes far apart, machine-learned potential, ±0.1 kcal/mol)

### BrCSSCBr and Cc1ccccc1, S···C

{"distance_angstrom": 2.98, "interaction_energy_kcal_per_mol": -3.3}
{"distance_angstrom": 3.18, "interaction_energy_kcal_per_mol": -5.7}
{"distance_angstrom": 3.38, "interaction_energy_kcal_per_mol": -6.3}
{"distance_angstrom": 3.58, "interaction_energy_kcal_per_mol": -6.0}
{"distance_angstrom": 3.78, "interaction_energy_kcal_per_mol": -5.3}
{"distance_angstrom": 4.08, "interaction_energy_kcal_per_mol": -4.1}
{"distance_angstrom": 4.38, "interaction_energy_kcal_per_mol": -3.1}
{"distance_angstrom": 4.88, "interaction_energy_kcal_per_mol": -1.9}
{"distance_angstrom": 5.38, "interaction_energy_kcal_per_mol": -1.2}
{"distance_angstrom": 6.38, "interaction_energy_kcal_per_mol": -0.5}
{"distance_angstrom": 7.38, "interaction_energy_kcal_per_mol": -0.2}
{"distance_angstrom": 9.38, "interaction_energy_kcal_per_mol": -0.1}

### C/C(O)=N/O and C=O, H···O

{"distance_angstrom": 1.45, "interaction_energy_kcal_per_mol": -1.4}
{"distance_angstrom": 1.65, "interaction_energy_kcal_per_mol": -7.0}
{"distance_angstrom": 1.85, "interaction_energy_kcal_per_mol": -8.2}
{"distance_angstrom": 2.05, "interaction_energy_kcal_per_mol": -7.6}
{"distance_angstrom": 2.25, "interaction_energy_kcal_per_mol": -6.4}
{"distance_angstrom": 2.55, "interaction_energy_kcal_per_mol": -4.7}
{"distance_angstrom": 2.85, "interaction_energy_kcal_per_mol": -3.4}
{"distance_angstrom": 3.35, "interaction_energy_kcal_per_mol": -1.9}
{"distance_angstrom": 3.85, "interaction_energy_kcal_per_mol": -1.2}
{"distance_angstrom": 4.85, "interaction_energy_kcal_per_mol": -0.5}
{"distance_angstrom": 5.85, "interaction_energy_kcal_per_mol": -0.2}
{"distance_angstrom": 7.85, "interaction_energy_kcal_per_mol": -0.1}

### [NH4+] and N, H···N

{"distance_angstrom": 1.20, "interaction_energy_kcal_per_mol": -15.2}
{"distance_angstrom": 1.40, "interaction_energy_kcal_per_mol": -27.0}
{"distance_angstrom": 1.60, "interaction_energy_kcal_per_mol": -29.5}
{"distance_angstrom": 1.80, "interaction_energy_kcal_per_mol": -28.1}
{"distance_angstrom": 2.00, "interaction_energy_kcal_per_mol": -25.3}
{"distance_angstrom": 2.30, "interaction_energy_kcal_per_mol": -20.5}
{"distance_angstrom": 2.60, "interaction_energy_kcal_per_mol": -16.3}
{"distance_angstrom": 3.10, "interaction_energy_kcal_per_mol": -11.3}
{"distance_angstrom": 3.60, "interaction_energy_kcal_per_mol": -8.2}
{"distance_angstrom": 4.60, "interaction_energy_kcal_per_mol": -4.8}
{"distance_angstrom": 5.60, "interaction_energy_kcal_per_mol": -3.1}
{"distance_angstrom": 7.60, "interaction_energy_kcal_per_mol": -1.6}